## Conformers, calculated (isolated molecules, atoms numbered as in the SMILES, hydrogens last, ±0.004 eV)

### C=C[C@@H](S/C=C\C)C(=O)O

conformer: shape | ΔE (eV)
1: C1-C2-C3-S4 112°; C2-C3-S4-C5 58°; C3-S4-C5-C6 -147°; C2-C3-C8-O9 -36°; C3-C8-O10-H20 177° | 0.000
2: C1-C2-C3-S4 117°; C2-C3-S4-C5 -171°; C3-S4-C5-C6 155°; C2-C3-C8-O9 145°; C3-C8-O10-H20 -177° | 0.030
3: C1-C2-C3-S4 116°; C2-C3-S4-C5 -175°; C3-S4-C5-C6 -180°; C2-C3-C8-O9 141°; C3-C8-O10-H20 -177° | 0.037
4: C1-C2-C3-S4 13°; C2-C3-S4-C5 65°; C3-S4-C5-C6 174°; C2-C3-C8-O9 -31°; C3-C8-O10-H20 177° | 0.042
5: C1-C2-C3-S4 116°; C2-C3-S4-C5 -72°; C3-S4-C5-C6 -146°; C2-C3-C8-O9 121°; C3-C8-O10-H20 -180° | 0.045

### OC(O)(O)CF

1: H7-O1-C2-O3 -58°; O1-C2-O3-H8 147°; O1-C2-O4-H9 69°; O1-C2-C5-F6 -71° | 0.000
2: H7-O1-C2-O3 -109°; O1-C2-O3-H8 31°; O1-C2-O4-H9 84°; O1-C2-C5-F6 -75° | 0.043

### Fc1ccc(/C=C/C=C/C=C\C2CC2)cc1

1: C4-C5-C6-C7 177°; C6-C7-C8-C9 179°; C8-C9-C10-C11 178°; C10-C11-C12-C13 76° | 0.000
2: C4-C5-C6-C7 -175°; C6-C7-C8-C9 -180°; C8-C9-C10-C11 -179°; C10-C11-C12-C13 -37° | 0.050
3: C4-C5-C6-C7 177°; C6-C7-C8-C9 20°; C8-C9-C10-C11 179°; C10-C11-C12-C13 146° | 0.066
4: C4-C5-C6-C7 -5°; C6-C7-C8-C9 179°; C8-C9-C10-C11 24°; C10-C11-C12-C13 56° | 0.123
5: C4-C5-C6-C7 -5°; C6-C7-C8-C9 15°; C8-C9-C10-C11 180°; C10-C11-C12-C13 -146° | 0.147

### Fc1ccc(/C=C/C=C\C=C\C2CC2)cc1

1: C4-C5-C6-C7 171°; C6-C7-C8-C9 179°; C8-C9-C10-C11 -180°; C10-C11-C12-C13 89° | 0.000
2: C4-C5-C6-C7 177°; C6-C7-C8-C9 175°; C8-C9-C10-C11 -42°; C10-C11-C12-C13 -19° | 0.124
3: C4-C5-C6-C7 14°; C6-C7-C8-C9 39°; C8-C9-C10-C11 -173°; C10-C11-C12-C13 -19° | 0.139
4: C4-C5-C6-C7 -14°; C6-C7-C8-C9 -39°; C8-C9-C10-C11 175°; C10-C11-C12-C13 39° | 0.152

### O=[N+]([O-])c1ccc(/C=C\C=C/Cl)cc1

1: O1-N2-C4-C5 1°; C6-C7-C8-C9 -40°; C8-C9-C10-C11 173° | 0.000
2: O1-N2-C4-C5 -179°; C6-C7-C8-C9 -142°; C8-C9-C10-C11 52° | 0.162

### O=[N+]([O-])c1ccc(/C=C\C=C\Cl)cc1

1: O1-N2-C4-C5 177°; C6-C7-C8-C9 142°; C8-C9-C10-C11 175° | 0.000
2: O1-N2-C4-C5 0°; C6-C7-C8-C9 43°; C8-C9-C10-C11 42° | 0.157